## Enthalpies of isomers (calculated, gas phase, 298.15 K)

### C9H14F6N2OS (±1.2 kJ/mol)

isomer	relative enthalpy (kJ/mol)
CN(C)[C@H](O)[C@@H]1S[C@@](F)(C(F)(F)F)CCN1C(F)F	0
CN(C)[C@H](O)[C@H]1S[C@@](F)(C(F)(F)F)CCN1C(F)F	4
CN(C)[C@H](O)[C@H]1S[C@](F)(C(F)(F)F)CCN1C(F)F	5
CN(C)[C@H](O)[C@@H]1S[C@](F)(C(F)(F)F)CCN1C(F)F	6

### C7H4N4O2 (±1 kJ/mol)

isomer	relative enthalpy (kJ/mol)
N#CC(=O)c1cncc(/C=N/O)n1	0
N#CC(=O)c1cncc(/C=N\O)n1	9

### C9H12F3N (±2 kJ/mol)

isomer	relative enthalpy (kJ/mol)
N#CC[C@@H]1CC[C@@H](C(F)(F)F)CC1	0
CC(C)(C)c1ccc(C(F)(F)F)[nH]1	28
CC(C)[C@H]1C[C@@H](C(F)(F)F)[C@@H]1C#N	91
C=CC/C=C\N[C@H](C=C)C(F)(F)F	220
C=C[C@H](N/C=C\C1CC1)C(F)(F)F	243

### C15H23N2O4PS (±1.4 kJ/mol)

isomer	relative enthalpy (kJ/mol)
CP(C)[C@]1(C)C[C@@H](C(=O)Oc2cncnc2)CC[C@@H]1S(C)(=O)=O	0
CP(C)[C@]1(C)C[C@@H](C(=O)Oc2cncnc2)CC[C@H]1S(C)(=O)=O	2
CP(C)[C@]1(C)C[C@H](C(=O)Oc2cncnc2)CC[C@H]1S(C)(=O)=O	5
CP(C)[C@]1(C)C[C@H](C(=O)Oc2cncnc2)CC[C@@H]1S(C)(=O)=O	10

### C9H16N2 (±0.9 kJ/mol)

isomer	relative enthalpy (kJ/mol)
C#C[C@H]1CN[C@H](CN)[C@@H](C)C1	0
C#C[C@H]1CN[C@@H](CN)[C@H](C)C1	2
C#C[C@H]1CN[C@@H](CN)[C@@H](C)C1	8

### C9H14O2 (±0.9 kJ/mol)

isomer	relative enthalpy (kJ/mol)
CC(C)/C=C(/C(=O)O)C1CC1	0
CC(C)/C=C(\C(=O)O)C1CC1	3

### C6H12OSi (±0.8 kJ/mol)

isomer	relative enthalpy (kJ/mol)
OC[C@H]1C[C@H]1/C=C/[SiH3]	0
OC[C@H]1C[C@@H]1/C=C\[SiH3]	3
OC[C@H]1C[C@@H]1/C=C/[SiH3]	3
OC[C@H]1C[C@H]1/C=C\[SiH3]	6

### C3H7ClN2 (±0.7 kJ/mol)

isomer	relative enthalpy (kJ/mol)
NC/C=N/CCl	0
NC/C=N\CCl	15